**Electron affinities of radicals, calculated (gas phase, 298.15 K, ±0.5 kcal/mol)**

radical: anion; electron affinity (kcal/mol)
CCC(C)C[S]: CCC(C)C[S-]; 47.4
N#Cc1c[nH]c(=O)nc1[NH]: N#Cc1c[nH]c(=O)nc1[NH-]; 86.8
N#CC1=C[N]C(=O)N=C1N: N#Cc1c[n-]c(=O)nc1N; 89.7